Bonds broken and formed (computed, isolated molecules, 298.15 K, bond dissociation enthalpies in kJ/mol, ±2 kJ/mol)

NC(=O)CNCC(F)(F)F + N -> NCNCC(N)=O + FC(F)F; broken C-C in NC(=O)CNCC(F)(F)F 389.7, N-H in N 448.6; formed C-N in NCNCC(N)=O 341.5, C-H in FC(F)F 446.1; ΔH 838.3 - 787.6 = 50.7 kJ/mol

C#CCOC(=O)NCCC + BrBr -> CCCNC(=O)OCBr + C#CBr; broken C-C in C#CCOC(=O)NCCC 505.7, Br-Br in BrBr 192.5; formed C-Br in CCCNC(=O)OCBr 281.1, C-Br in C#CBr 398.6; ΔH 698.2 - 679.7 = 18.5 kJ/mol